Bond lengths and angles, computed (gas phase, atoms numbered as in the SMILES, hydrogens last)

**C/C(=C/CF)B(O)O**

bond: length (Å)
C1-C2: 1.504
C2=C3: 1.343
C3-C4: 1.495
C4-F5: 1.413
C2-B6: 1.577
B6-O7: 1.363
B6-O8: 1.359
C1-H9: 1.089
C1-H10: 1.091
C1-H11: 1.090
C3-H12: 1.085
C4-H13: 1.086
C4-H14: 1.088
O7-H15: 0.960
O8-H16: 0.962

angle: value (degrees)
C1-C2-C3: 120.1
C1-C2-B6: 116.9
C3-C2-B6: 123.0
C2-C3-C4: 124.2
C3-C4-F5: 110.4
C2-B6-O7: 116.9
C2-B6-O8: 124.7
O7-B6-O8: 118.4

**CS(=O)(=O)c1cc(-c2ccccc2)n[nH]1**

bond: length (Å)
C1-S2: 1.764
S2=O3: 1.428
S2=O4: 1.434
S2-C5: 1.745
C5:C6: 1.376
C6:C7: 1.413
C7-C8: 1.467
C8:C9: 1.397
C9:C10: 1.388
C10:C11: 1.392
C11:C12: 1.390
C12:C13: 1.389
C7:N14: 1.339
N14:N15: 1.333
N15:C5: 1.352
C13:C8: 1.395
C1-H16: 1.086
C1-H17: 1.086
C1-H18: 1.088
C6-H19: 1.075
C9-H20: 1.080
C10-H21: 1.081
C11-H22: 1.081
C12-H23: 1.081
C13-H24: 1.082
N15-H25: 1.006

angle: value (degrees)
C1-S2-O3: 108.0
C1-S2-O4: 108.1
C1-S2-C5: 103.7
O3-S2-O4: 121.5
O3-S2-C5: 108.6
O4-S2-C5: 105.6
S2-C5-C6: 132.7
S2-C5-N15: 120.2
C6-C5-N15: 107.1
C5-C6-C7: 104.3
C6-C7-C8: 128.3
C6-C7-N14: 110.9
C8-C7-N14: 120.8
C7-C8-C9: 120.4

**CSC[C@H](CN)c1ccc(N)cc1**

bond: length (Å)
C1-S2: 1.801
S2-C3: 1.807
C3-C4: 1.532
C4-C5: 1.524
C5-N6: 1.459
C4-C7: 1.511
C7:C8: 1.397
C8:C9: 1.388
C9:C10: 1.396
C10-N11: 1.398
C10:C12: 1.394
C12:C13: 1.390
C13:C7: 1.393
C1-H14: 1.087
C1-H15: 1.089
C1-H16: 1.087
C3-H17: 1.092
C3-H18: 1.091
C4-H19: 1.092
C5-H20: 1.089
C5-H21: 1.099
N6-H22: 1.011
N6-H23: 1.013
C8-H24: 1.083
C9-H25: 1.083
N11-H26: 1.006
N11-H27: 1.006
C12-H28: 1.082
C13-H29: 1.082

angle: value (degrees)
C1-S2-C3: 99.5
S2-C3-C4: 115.7
C3-C4-C5: 111.8
C3-C4-C7: 109.9
C5-C4-C7: 111.6
C4-C5-N6: 109.9
C4-C7-C8: 121.4
C4-C7-C13: 121.1
C8-C7-C13: 117.5
C7-C8-C9: 121.5
C8-C9-C10: 120.5
C9-C10-N11: 120.6
C9-C10-C12: 118.5
N11-C10-C12: 120.8

**CC[C@H](Cl)CCC(N)=O**

bond: length (Å)
C1-C2: 1.520
C2-C3: 1.516
C3-Cl4: 1.810
C3-C5: 1.517
C5-C6: 1.519
C6-C7: 1.517
C7-N8: 1.358
C7=O9: 1.217
C1-H10: 1.088
C1-H11: 1.090
C1-H12: 1.088
C2-H13: 1.092
C2-H14: 1.093
C3-H15: 1.088
C5-H16: 1.091
C5-H17: 1.091
C6-H18: 1.092
C6-H19: 1.090
N8-H20: 1.003
N8-H21: 1.001

angle: value (degrees)
C1-C2-C3: 113.9
C2-C3-Cl4: 109.6
C2-C3-C5: 112.4
Cl4-C3-C5: 109.3
C3-C5-C6: 114.1
C5-C6-C7: 111.8
C6-C7-N8: 115.1
C6-C7-O9: 122.7
N8-C7-O9: 122.2